**Bond dissociation enthalpy by substituent, calculated (gas phase, 298.15 K, ±2 kJ/mol)**

substituent	molecule	product	bond dissociation enthalpy (kJ/mol)
nitro	NC(O)(CC(=O)O)[N+](=O)[O-]	N[C](O)[N+](=O)[O-] + [CH2]C(=O)O	277.5
4-chlorophenyl	NC(O)(CC(=O)O)c1ccc(Cl)cc1	N[C](O)c1ccc(Cl)cc1 + [CH2]C(=O)O	295.6
dimethylphosphino	CP(C)C(N)(O)CC(=O)O	CP(C)[C](N)O + [CH2]C(=O)O	331.7
allyl	C=CCC(N)(O)CC(=O)O	C=CC[C](N)O + [CH2]C(=O)O	352.0
cyanomethyl	N#CCC(N)(O)CC(=O)O	N#CC[C](N)O + [CH2]C(=O)O	352.9
methyl	CC(N)(O)CC(=O)O	C[C](N)O + [CH2]C(=O)O	355.6
H	NC(O)CC(=O)O	N[CH]O + [CH2]C(=O)O	357.3

substituent	molecule	product	bond dissociation enthalpy (kJ/mol)
dimethylamino	CN(C)c1cscc1C#N	CN(C)c1cs[c]c1C#N + [H]	497.2
cyclopropyl	N#Cc1cscc1C1CC1	N#Cc1[c]scc1C1CC1 + [H]	498.0
aminomethyl	N#Cc1cscc1CN	N#Cc1[c]scc1CN + [H]	498.2
phenyl	N#Cc1cscc1-c1ccccc1	N#Cc1[c]scc1-c1ccccc1 + [H]	498.9
methoxy	COc1cscc1C#N	COc1cs[c]c1C#N + [H]	499.0
mercapto	N#Cc1cscc1S	N#Cc1[c]scc1S + [H]	499.1
amino	N#Cc1cscc1N	N#Cc1[c]scc1N + [H]	499.2
acetamido	CC(=O)Nc1cscc1C#N	CC(=O)Nc1cs[c]c1C#N + [H]	499.7
methoxycarbonyl	COC(=O)c1cscc1C#N	COC(=O)c1cs[c]c1C#N + [H]	499.9
chloro	N#Cc1cscc1Cl	N#Cc1[c]scc1Cl + [H]	500.0
acetoxy	CC(=O)Oc1cscc1C#N	CC(=O)Oc1cs[c]c1C#N + [H]	500.1
trifluoromethyl	N#Cc1cscc1C(F)(F)F	N#Cc1[c]scc1C(F)(F)F + [H]	502.1

substituent	molecule	product	bond dissociation enthalpy (kJ/mol)
4-nitrophenyl	O=[N+]([O-])c1ccc(CCO)cc1	[CH2]c1ccc([N+](=O)[O-])cc1 + [CH2]O	312.2
propynyl	CC#CCCO	[CH2]C#CC + [CH2]O	319.7
cyano	N#CCCO	[CH2]C#N + [CH2]O	337.3
amino	NCCO	[CH2]N + [CH2]O	341.7
dimethylphosphino	CP(C)CCO	[CH2]P(C)C + [CH2]O	342.2
acetamido	CC(=O)NCCO	[CH2]NC(C)=O + [CH2]O	344.9
silyl	OCC[SiH3]	[CH2]O + [CH2][SiH3]	350.1
tert-butyl	CC(C)(C)CCO	[CH2]C(C)(C)C + [CH2]O	357.3
carbamoyl	NC(=O)CCO	[CH2]C(N)=O + [CH2]O	361.1
chloromethyl	OCCCCl	[CH2]O + [CH2]CCl	364.0
cyanomethyl	N#CCCCO	[CH2]CC#N + [CH2]O	371.6
difluoromethyl	OCCC(F)F	[CH2]O + [CH2]C(F)F	374.5